Geometry and vibrations, computed (isolated molecules, Å, at the energy minimum):

C1CC1CN[C@@H]1Cc2[nH]nnc21, C8H12N4

24
C1CC1CN[C@@H]1Cc2[nH]nnc21
C -0.1255 -2.6567 -1.1886
N 1.9848 -3.2110 -0.8585
H 1.7520 2.8951 1.3866
H -1.8749 -2.0600 -2.4238
H -1.0356 -0.1510 0.5551
N -0.9454 0.3395 -0.3291
N 0.7179 -3.6941 -1.0652
H 0.6763 0.9120 2.4537
H 1.0441 1.0293 -0.0118
C 0.0914 1.8192 2.3924
C -0.5277 -0.5905 -1.3414
C 0.6477 -1.5569 -1.0751
H -1.3064 2.7524 0.9578
C -0.3411 2.2696 1.0236
C 0.0244 1.4180 -0.1538
H 0.0311 2.0129 -1.0700
H -2.1687 -1.9682 -0.6685
C 0.7408 3.0133 1.7470
H -0.4433 -0.0642 -2.2921
C -1.4163 -1.8979 -1.4512
H 0.5087 3.9905 2.1406
N 1.9512 -1.9040 -0.8749
H 0.5890 -4.6893 -1.0762
H -0.5745 1.9918 3.2235

Harmonic vibrations (cm^-1): 34, 54, 92, 104, 150, 194, 250, 302, 378, 389, 506, 514, 541, 672, 696, 740, 756, 786, 813, 842, 870, 881, 931, 949, 960, 978, 1022, 1041, 1052, 1080, 1093, 1101, 1140, 1144, 1180, 1192, 1195, 1205, 1223, 1228, 1238, 1286, 1321, 1333, 1361, 1381, 1444, 1474, 1479, 1495, 1507, 1514, 1522, 1599, 2955, 3053, 3077, 3079, 3138, 3139, 3148, 3172, 3228, 3242, 3483, 3675
Zero-point energy: 530.1 kJ/mol
Entropy at 298.15 K (vibrations below 60 cm^-1 counted as 60): 433.3 J/(mol K)
Rotational constants (GHz): 2.072, 0.478, 0.424

CC(=O)CC(=O)CCC=O, C7H10O3

20
CC(=O)CC(=O)CCC=O
C -1.9889 -1.5027 -0.8041
H 2.4044 0.8908 -0.2047
H -2.0462 -2.5572 -1.0784
O -1.2489 1.1492 0.9414
H 0.8097 1.2643 -0.8378
C -0.4132 1.7379 1.5857
O -0.9017 -0.0495 -2.3581
H -2.8987 -0.9921 -1.1016
H 1.4009 2.7335 1.1510
H -1.8613 -1.4487 0.2765
C 1.0548 1.7042 1.2680
C -0.8053 -0.8813 -1.4859
O 0.9472 -1.0873 1.3345
C 1.3377 0.8745 0.0323
C 0.5666 -1.3487 -1.0058
H 1.5674 1.2989 2.1430
H 1.2798 -1.1451 -1.8033
H -0.7063 2.3398 2.4620
H 0.5509 -2.4066 -0.7535
C 0.9511 -0.5739 0.2386

Harmonic vibrations (cm^-1): 45, 52, 78, 111, 130, 146, 158, 246, 287, 345, 393, 486, 504, 583, 608, 656, 747, 807, 830, 887, 918, 944, 998, 1027, 1053, 1094, 1119, 1192, 1210, 1252, 1268, 1286, 1378, 1400, 1406, 1417, 1444, 1464, 1467, 1475, 1484, 1760, 1775, 1786, 2951, 3045, 3045, 3052, 3071, 3088, 3107, 3119, 3144, 3171
Zero-point energy: 421.7 kJ/mol
Entropy at 298.15 K (vibrations below 60 cm^-1 counted as 60): 437.3 J/(mol K)
Rotational constants (GHz): 1.886, 1.042, 0.918